Proton affinities (computed, gas phase, 298.15 K, ±0.02 eV)

O=C(O)CC1=CCCC1:

ion formed	atom	proton affinity (eV)
OC(=[OH+])CC1=CCCC1	O	8.613

O=CC1=CCCC1:

ion formed	atom	proton affinity (eV)
[OH+]=CC1=CCCC1	O	8.748

O=CC1CCC=C1CF:

ion formed	atom	proton affinity (eV)
[OH+]=CC1CCC=C1CF	O	8.673

OB(O)C1C=CCC1:

ion formed	atom	proton affinity (eV)
OB([OH2+])C1C=CCC1	O	8.108

OC1=CCCC1:

ion formed	atom	proton affinity (eV)
[OH2+]C1=CCCC1	O	7.726

OC1CCC=C1S:

ion formed	atom	proton affinity (eV)
OC1CCC=C1[SH2+]	S	8.346
[OH2+]C1CCC=C1S	O	8.339

OCC1=CCCC1:

ion formed	atom	proton affinity (eV)
[OH2+]CC1=CCCC1	O	8.314

OCC1=CCCC1CF:

ion formed	atom	proton affinity (eV)
[OH2+]CC1=CCCC1CF	O	8.760

OCC1=CCCC1F:

ion formed	atom	proton affinity (eV)
[OH2+]CC1=CCCC1F	O	8.555

OCC1C=CCC1:

ion formed	atom	proton affinity (eV)
[OH2+]CC1C=CCC1	O	8.407